# Bonds broken and formed, computed (isolated molecules, 298.15 K, bond dissociation enthalpies in kcal/mol, ±0.5 kcal/mol)

CC(C)c1ccnc(N(C)C)c1 + CCl → Cc1cc(C(C)C)cc(N(C)C)n1 + Cl
Broken: C-H in CC(C)c1ccnc(N(C)C)c1 106.7, C-Cl in CCl 83.6
Formed: C-C in Cc1cc(C(C)C)cc(N(C)C)n1 99.4, H-Cl in Cl 103.0
ΔH = 190.3 - 202.4 = -12.1 kcal/mol

CC(=O)NCC#CCF + F → FCC#CCF + CC(N)=O
Broken: C-N in CC(=O)NCC#CCF 82.3, F-H in F 136.3
Formed: C-F in FCC#CCF 97.0, N-H in CC(N)=O 111.6
ΔH = 218.6 - 208.6 = 10.0 kcal/mol

CCC(Cl)S(C)=O + C → CC(Cl)S(C)=O + CC
Broken: C-C in CCC(Cl)S(C)=O 89.2, C-H in C 104.7
Formed: C-C in CC(Cl)S(C)=O 90.0, C-H in CC 101.0
ΔH = 193.9 - 191.0 = 2.9 kcal/mol

CC(C)(C)COC(=O)C(N)C(C)(C)C + C → CC(C)(C)C + CC(C)(C)COC(=O)CN
Broken: C-C in CC(C)(C)COC(=O)C(N)C(C)(C)C 67.8, C-H in C 104.7
Formed: C-C in CC(C)(C)C 87.6, C-H in CC(C)(C)COC(=O)CN 81.0
ΔH = 172.5 - 168.6 = 3.9 kcal/mol

C=CC(C=O)CC + CCl → C=C(C)C(C=O)CC + Cl
Broken: C-H in C=CC(C=O)CC 108.3, C-Cl in CCl 83.6
Formed: C-C in C=C(C)C(C=O)CC 100.0, H-Cl in Cl 103.0
ΔH = 191.9 - 203.0 = -11.1 kcal/mol

NCC(Cl)Cl + OO → OC(Cl)Cl + NCO
Broken: C-C in NCC(Cl)Cl 82.1, O-O in OO 50.1
Formed: C-O in OC(Cl)Cl 95.3, C-O in NCO 92.4
ΔH = 132.2 - 187.7 = -55.5 kcal/mol